**Enthalpies of isomers, computed (isolated molecules, 298.15 K)**

**C8H14BrOP (±0.9 kJ/mol)**

isomer: relative enthalpy (kJ/mol)
C=C[C@H](OC/C=C\Br)P(C)C: 0.0
C=C[C@H](OC/C=C/Br)P(C)C: 0.5

**C5H10N2O2 (±0.8 kJ/mol)**

CCCC(=O)O/N=C/N: 15.3
CCCC(=O)O/N=C\N: 0.0

**C12H9NO2 (±3 kJ/mol)**

C#Cc1cc2ccc(NC(C)=O)cc2o1: 150.7
C#Cc1cc(-c2ccc(OC)cc2)on1: 346.9
CC(=O)c1ccc2ccc(C=O)nc2c1: 0.0

**C5H9N3 (±1.5 kJ/mol)**

C=C(C)CCN=[N+]=[N-]: 238.0
Cc1cc(CN)n[nH]1: 64.3
CCc1nc(N)c[nH]1: 0.0
N#C[C@H]1CCN(N)C1: 154.3
[N-]=[N+]=NC1CCCC1: 182.3

**C13H14FNO (±1.1 kJ/mol)**

C=C/C=C(\C(=O)N(C)C)c1ccc(F)cc1: 0.0
C=C/C=C(/C(=O)N(C)C)c1ccc(F)cc1: 6.9

**C7H16O3S (±2 kJ/mol)**

CCC(C[S@](C)=O)(OC)OC: 134.2
CC(C)C[C@H](O)CS(C)(=O)=O: 0.0

**C13H18N2S3 (±1.2 kJ/mol)**

N[C@]1(CSc2ccccn2)SCC[C@@H]2SCC[C@H]21: 4.1
N[C@]1(CSc2ccccn2)SCC[C@H]2SCC[C@@H]21: 0.0
N[C@]1(CSc2ccccn2)SCC[C@@H]2SCC[C@@H]21: 16.8
N[C@]1(CSc2ccccn2)SCC[C@H]2SCC[C@H]21: 0.0

**C15H26N2O3 (±4 kJ/mol)**

COC(=O)[C@H]1CN[C@H](NC[C@]23CCC[C@H]2C[C@H](O)C3)C1: 59.8
CC(=O)N[C@H]1[C@@H]2CCCN[C@]23CCC[C@@H]3[C@@]1(O)[C@@H](C)O: 0.0